Conformers (computed, gas phase, atoms numbered as in the SMILES, hydrogens last, from a machine-learned potential, ±0.1 kcal/mol)

C=Cc1c(C)noc1[C@H](C(=O)[C@H]1C[C@@](F)(SC)CS1)S(N)(=O)=O

conformer: shape, relative energy (kcal/mol)
- 1: C1-C2-C3-C4 -8°; O7-C8-C9-C10 57°; C8-C9-C10-O11 -110°; C9-C10-C12-C13 -88°; C13-C14-S16-C17 -180°; hydrogen bond N21-H···O11 2.23 Å, 0.00
- 2: C1-C2-C3-C4 3°; O7-C8-C9-C10 66°; C8-C9-C10-O11 -55°; C9-C10-C12-C13 178°; C13-C14-S16-C17 -59°, 0.64
- 3: C1-C2-C3-C4 12°; O7-C8-C9-C10 -124°; C8-C9-C10-O11 -35°; C9-C10-C12-C13 -136°; C13-C14-S16-C17 -59°, 0.92
- 4: C1-C2-C3-C4 -30°; O7-C8-C9-C10 -127°; C8-C9-C10-O11 -54°; C9-C10-C12-C13 175°; C13-C14-S16-C17 -180°, 2.09
- 5: C1-C2-C3-C4 -9°; O7-C8-C9-C10 55°; C8-C9-C10-O11 -122°; C9-C10-C12-C13 -84°; C13-C14-S16-C17 -180°, 3.68

C=Cc1c(C)noc1[C@H](C(=O)[C@@H]1C[C@@](F)(SC)CS1)S(N)(=O)=O

- 1: C1-C2-C3-C4 142°; O7-C8-C9-C10 47°; C8-C9-C10-O11 -89°; C9-C10-C12-C13 -56°; C13-C14-S16-C17 170°; hydrogen bond N21-H···O11 2.21 Å, 0.00
- 2: C1-C2-C3-C4 21°; O7-C8-C9-C10 -134°; C8-C9-C10-O11 -132°; C9-C10-C12-C13 -173°; C13-C14-S16-C17 -58°, 0.34
- 3: C1-C2-C3-C4 -22°; O7-C8-C9-C10 -128°; C8-C9-C10-O11 -100°; C9-C10-C12-C13 168°; C13-C14-S16-C17 178°; hydrogen bond N21-H···O11 2.25 Å, 0.54
- 4: C1-C2-C3-C4 1°; O7-C8-C9-C10 67°; C8-C9-C10-O11 170°; C9-C10-C12-C13 -90°; C13-C14-S16-C17 -60°; hydrogen bond N21-H···O11 2.26 Å, 1.61

COc1ccc(/C=N/CC2CC2)cc1

- 1: C1-O2-C3-C4 -180°; C5-C6-C7-N8 1°; C7-N8-C9-C10 117°; N8-C9-C10-C11 -154°, 0.00
- 2: C1-O2-C3-C4 178°; C5-C6-C7-N8 -3°; C7-N8-C9-C10 -129°; N8-C9-C10-C11 -37°, 0.31
- 3: C1-O2-C3-C4 1°; C5-C6-C7-N8 -178°; C7-N8-C9-C10 -116°; N8-C9-C10-C11 -151°, 0.33
- 4: C1-O2-C3-C4 179°; C5-C6-C7-N8 -179°; C7-N8-C9-C10 -123°; N8-C9-C10-C11 -35°, 0.41

COc1ccc(/C=N\CC2CC2)cc1

- 1: C1-O2-C3-C4 -180°; C5-C6-C7-N8 -148°; C7-N8-C9-C10 151°; N8-C9-C10-C11 -35°, 0.00
- 2: C1-O2-C3-C4 -180°; C5-C6-C7-N8 -35°; C7-N8-C9-C10 -151°; N8-C9-C10-C11 35°, 0.01
- 3: C1-O2-C3-C4 0°; C5-C6-C7-N8 38°; C7-N8-C9-C10 -107°; N8-C9-C10-C11 34°, 0.12
- 4: C1-O2-C3-C4 1°; C5-C6-C7-N8 -43°; C7-N8-C9-C10 -136°; N8-C9-C10-C11 156°, 0.16
- 5: C1-O2-C3-C4 -180°; C5-C6-C7-N8 -144°; C7-N8-C9-C10 -106°; N8-C9-C10-C11 -81°, 0.63

CP(C)[C@]1(Nc2cc3cnnc(O)c3o2)CC[C@H]1CCO

- 1: C1-P2-C4-N5 72°; P2-C4-N5-C6 -66°; C4-N5-C6-C7 142°; N11-C12-O13-H31 0°; C17-C18-C19-C20 174°; hydrogen bond N5-H···O21 2.05 Å, 0.00
- 2: C1-P2-C4-N5 -49°; P2-C4-N5-C6 -76°; C4-N5-C6-C7 161°; N11-C12-O13-H31 0°; C17-C18-C19-C20 -169°; hydrogen bond N5-H···O21 1.94 Å, 2.42
- 3: C1-P2-C4-N5 54°; P2-C4-N5-C6 -67°; C4-N5-C6-C7 153°; N11-C12-O13-H31 0°; C17-C18-C19-C20 63°; hydrogen bond N5-H···O21 1.84 Å, 4.75
- 4: C1-P2-C4-N5 -75°; P2-C4-N5-C6 -63°; C4-N5-C6-C7 -10°; N11-C12-O13-H31 0°; C17-C18-C19-C20 -80°, 5.46
- 5: C1-P2-C4-N5 -71°; P2-C4-N5-C6 -68°; C4-N5-C6-C7 -8°; N11-C12-O13-H31 -179°; C17-C18-C19-C20 -168°; hydrogen bond N5-H···O21 1.91 Å, 6.34

CP(C)[C@]1(Nc2cc3cnnc(O)c3o2)CC[C@@H]1CCO

- 1: C1-P2-C4-N5 170°; P2-C4-N5-C6 -106°; C4-N5-C6-C7 16°; N11-C12-O13-H31 0°; C17-C18-C19-C20 -169°; hydrogen bond N5-H···O21 2.19 Å, 0.00
- 2: C1-P2-C4-N5 168°; P2-C4-N5-C6 -99°; C4-N5-C6-C7 -172°; N11-C12-O13-H31 0°; C17-C18-C19-C20 -169°; hydrogen bond N5-H···O21 2.17 Å, 0.74
- 3: C1-P2-C4-N5 68°; P2-C4-N5-C6 177°; C4-N5-C6-C7 -113°; N11-C12-O13-H31 0°; C17-C18-C19-C20 -172°, 2.25
- 4: C1-P2-C4-N5 167°; P2-C4-N5-C6 172°; C4-N5-C6-C7 14°; N11-C12-O13-H31 0°; C17-C18-C19-C20 -180°, 2.53
- 5: C1-P2-C4-N5 166°; P2-C4-N5-C6 175°; C4-N5-C6-C7 13°; N11-C12-O13-H31 0°; C17-C18-C19-C20 69°, 2.63